# Conformers, calculated (gas phase, atoms numbered as in the SMILES, hydrogens last, ±0.004 eV)

## CC(C)C[C@@H](CCF)c1ccccc1

conformer: shape, relative energy (eV)
1: C1-C2-C4-C5 176°; C2-C4-C5-C6 178°; C4-C5-C6-C7 -176°; C5-C6-C7-F8 177°; C4-C5-C9-C10 -61°, 0.000
2: C1-C2-C4-C5 176°; C2-C4-C5-C6 -180°; C4-C5-C6-C7 -64°; C5-C6-C7-F8 -59°; C4-C5-C9-C10 123°, 0.019
3: C1-C2-C4-C5 180°; C2-C4-C5-C6 60°; C4-C5-C6-C7 -179°; C5-C6-C7-F8 175°; C4-C5-C9-C10 113°, 0.040
4: C1-C2-C4-C5 -62°; C2-C4-C5-C6 -179°; C4-C5-C6-C7 -66°; C5-C6-C7-F8 -174°; C4-C5-C9-C10 120°, 0.052
5: C1-C2-C4-C5 -59°; C2-C4-C5-C6 99°; C4-C5-C6-C7 -171°; C5-C6-C7-F8 63°; C4-C5-C9-C10 -54°, 0.082

## CC(C)C[C@@H](Cl)CCC(C)(C)C

1: C1-C2-C4-C5 177°; C2-C4-C5-Cl6 57°; C4-C5-C7-C8 171°; C5-C7-C8-C9 176°; C7-C8-C9-C10 175°, 0.000
2: C1-C2-C4-C5 -180°; C2-C4-C5-Cl6 58°; C4-C5-C7-C8 66°; C5-C7-C8-C9 172°; C7-C8-C9-C10 59°, 0.022
3: C1-C2-C4-C5 -179°; C2-C4-C5-Cl6 177°; C4-C5-C7-C8 177°; C5-C7-C8-C9 -174°; C7-C8-C9-C10 -60°, 0.030
4: C1-C2-C4-C5 179°; C2-C4-C5-Cl6 -180°; C4-C5-C7-C8 -54°; C5-C7-C8-C9 -178°; C7-C8-C9-C10 -61°, 0.030
5: C1-C2-C4-C5 60°; C2-C4-C5-Cl6 64°; C4-C5-C7-C8 -57°; C5-C7-C8-C9 -176°; C7-C8-C9-C10 62°, 0.032

## CC(C)CC[C@@H](CC(F)(F)F)N(C)C

1: C1-C2-C4-C5 180°; C2-C4-C5-C6 -55°; C4-C5-C6-C7 -180°; C5-C6-C7-C8 -95°; C6-C7-C8-F9 -64°, 0.000
2: C1-C2-C4-C5 66°; C2-C4-C5-C6 -180°; C4-C5-C6-C7 178°; C5-C6-C7-C8 -92°; C6-C7-C8-F9 -62°, 0.025
3: C1-C2-C4-C5 -169°; C2-C4-C5-C6 94°; C4-C5-C6-C7 175°; C5-C6-C7-C8 -89°; C6-C7-C8-F9 59°, 0.079
4: C1-C2-C4-C5 60°; C2-C4-C5-C6 -100°; C4-C5-C6-C7 171°; C5-C6-C7-C8 -90°; C6-C7-C8-F9 -61°, 0.081
5: C1-C2-C4-C5 177°; C2-C4-C5-C6 -173°; C4-C5-C6-C7 105°; C5-C6-C7-C8 -68°; C6-C7-C8-F9 -172°, 0.108

## CC(C)CC[C@@H](CC(N)=O)S(C)(=O)=O

1: C1-C2-C4-C5 -64°; C2-C4-C5-C6 180°; C4-C5-C6-C7 65°; C5-C6-C7-C8 61°; C6-C7-C8-N9 105°, 0.000
2: C1-C2-C4-C5 -173°; C2-C4-C5-C6 -178°; C4-C5-C6-C7 -57°; C5-C6-C7-C8 -170°; C6-C7-C8-N9 -117°, 0.009
3: C1-C2-C4-C5 179°; C2-C4-C5-C6 57°; C4-C5-C6-C7 61°; C5-C6-C7-C8 32°; C6-C7-C8-N9 69°; hydrogen bond N9-H···O14 1.93 Å, 0.025
4: C1-C2-C4-C5 -179°; C2-C4-C5-C6 -55°; C4-C5-C6-C7 171°; C5-C6-C7-C8 64°; C6-C7-C8-N9 106°; hydrogen bond N9-H···O14 2.30 Å, 0.030
5: C1-C2-C4-C5 -59°; C2-C4-C5-C6 -57°; C4-C5-C6-C7 172°; C5-C6-C7-C8 -74°; C6-C7-C8-N9 161°, 0.045

## CC(C)CC[C@@H](Cc1ccccc1)CC(F)(F)F

1: C1-C2-C4-C5 -62°; C2-C4-C5-C6 -175°; C4-C5-C6-C7 -64°; C5-C6-C7-C8 -168°; C6-C7-C8-C9 -109°, 0.000
2: C1-C2-C4-C5 -175°; C2-C4-C5-C6 172°; C4-C5-C6-C7 -64°; C5-C6-C7-C8 -55°; C6-C7-C8-C9 -70°, 0.008
3: C1-C2-C4-C5 -63°; C2-C4-C5-C6 -170°; C4-C5-C6-C7 172°; C5-C6-C7-C8 -65°; C6-C7-C8-C9 -71°, 0.034
4: C1-C2-C4-C5 174°; C2-C4-C5-C6 -178°; C4-C5-C6-C7 71°; C5-C6-C7-C8 -174°; C6-C7-C8-C9 68°, 0.038
5: C1-C2-C4-C5 66°; C2-C4-C5-C6 -169°; C4-C5-C6-C7 173°; C5-C6-C7-C8 -59°; C6-C7-C8-C9 109°, 0.040

## C[C@@H](CCN)CCC#N

1: C1-C2-C3-C4 -54°; C2-C3-C4-N5 -53°; C3-C4-N5-H18 -59°; C1-C2-C6-C7 -179°; C2-C6-C7-C8 -52°, 0.000
2: C1-C2-C3-C4 -173°; C2-C3-C4-N5 61°; C3-C4-N5-H18 172°; C1-C2-C6-C7 63°; C2-C6-C7-C8 59°, 0.006
3: C1-C2-C3-C4 -178°; C2-C3-C4-N5 54°; C3-C4-N5-H18 65°; C1-C2-C6-C7 60°; C2-C6-C7-C8 176°, 0.009
4: C1-C2-C3-C4 -57°; C2-C3-C4-N5 -60°; C3-C4-N5-H18 72°; C1-C2-C6-C7 173°; C2-C6-C7-C8 -175°, 0.029
5: C1-C2-C3-C4 -59°; C2-C3-C4-N5 -59°; C3-C4-N5-H18 72°; C1-C2-C6-C7 63°; C2-C6-C7-C8 176°, 0.033